**Electron affinities of radicals, computed (gas phase, 298.15 K, from a machine-learned potential, ±0.5 kcal/mol)**

radical: anion, electron affinity (kcal/mol)
- FC[N]c1ccccc1: FC[N-]c1ccccc1, 48.1